Geometry, computed (isolated molecules, Å, at the energy minimum)

22
C7H12S3
C 2.029 1.364 0.818
H 3.067 1.688 0.761
C 1.924 -0.148 0.904
H 1.574 1.841 1.687
C -0.572 0.292 0.483
H -2.113 -0.389 -2.546
H 0.365 -1.625 0.746
H -2.686 0.297 0.015
H -0.736 1.162 1.129
C -1.932 -0.406 0.375
S 1.265 2.002 -0.701
C -0.143 0.873 -0.864
H 0.267 -0.648 2.200
S 0.248 -0.387 -2.112
H -0.957 1.480 -1.266
C 0.482 -0.611 1.129
H -2.246 -0.752 1.360
H 2.554 -0.511 1.717
C -1.394 -1.135 -2.203
S -1.968 -1.881 -0.669
H 2.311 -0.575 -0.022
H -1.340 -1.931 -2.942

Structure: C1CS[C@H]2SCSC[C@H]2C1